Bond strengths of CC(C)c1ccc(N(C)C)[nH]1 (computed, gas phase, 298.15 K, ±0.5 kcal/mol)

bond	radicals formed	bond dissociation enthalpy (kcal/mol)
C-C	methyl radical, [CH3] + C[CH]c1ccc(N(C)C)[nH]1	73.1
C-C	isopropyl radical, C[CH]C + CN(C)c1cc[c][nH]1	107.9
C-N	CC(C)c1cc[c][nH]1 + C[N]C	100.7
C-N	C[N]c1ccc(C(C)C)[nH]1 + methyl radical, [CH3]	59.0
C-H	[CH2]C(C)c1ccc(N(C)C)[nH]1 + hydrogen atom, [H]	101.5
C-H	C[C](C)c1ccc(N(C)C)[nH]1 + hydrogen atom, [H]	82.8
C-H	CC(C)c1[c]cc(N(C)C)[nH]1 + hydrogen atom, [H]	118.6
C-H	CC(C)c1c[c]c(N(C)C)[nH]1 + hydrogen atom, [H]	119.3
C-H	[CH2]N(C)c1ccc(C(C)C)[nH]1 + hydrogen atom, [H]	91.2
N-H	CC(C)C1=CC=C(N(C)C)[N]1 + hydrogen atom, [H]	74.4